**Computed tautomeric equilibria (gas phase, 298.15 K, ±0.4 kcal/mol)**

tautomer A,tautomer B,ΔH (A to B) (kcal/mol),ΔG (A to B) (kcal/mol)
NC(=O)CCCC(=O)O,N=C(O)CCC=C(O)O,35.4,36.8
NC(=O)CCCC(=O)O,NC(=O)CCC=C(O)O,19.6,20.8
NC(=O)CCCC(=O)O,NC(O)=CCCC(=O)O,19.9,21.3
NC(=O)CCCC(=O)O,N=C(O)CCCC(=O)O,12.7,13.6
CN(C)c1ccc(N)nc1,CN(C)c1ccc(=N)[nH]c1,13.7,14.1
O=C1OCC(CCl)C1c1ccc(F)cc1,OC1=C(c2ccc(F)cc2)C(CCl)CO1,17.8,17.5